**Electron affinities of radicals, calculated (gas phase, 298.15 K, ±2 kJ/mol)**

radical: anion, electron affinity (kJ/mol)
CSc1cccc(O[CH]C=O)c1: CSc1cccc(O[CH-]C=O)c1, 202